Deprotonation enthalpies, computed (gas phase, 298.15 K, machine-learned potential, ±0.5 kcal/mol):

**C=CCCC(O)C#N**

ion formed: atom; deprotonation enthalpy (kcal/mol)
C=CCCC([O-])C#N: O; 354.3
C=CCC[C-](O)C#N: C; 374.2

**COCCC(C)C#N**

COCC[C-](C)C#N: C; 375.7